Calculated isomers (isolated molecules, 298.15 K):

C12H13N (±0.02 eV):

isomer: ΔH relative to the lowest isomer listed (eV)
- (4-cyanophenyl)cyclopentane (N#Cc1ccc(C2CCCC2)cc1): 0.000
- CC[C@@H]1C[C@H]1c1ccc(C#N)cc1: 0.752
- Cc1ccc([C@@H]2C[C@@H]2CC#N)cc1: 0.782
- C=C/C=C/[C@@H]1C[C@H]1c1ccncc1: 1.867

C10H15NO (±0.02 eV):

- CC(C)[C@@H](O)Cc1ccccn1: 0.000
- C[C@@H](CCO)c1cccc(N)c1: 0.015
- COc1cnc(C)c(C(C)C)c1: 0.470
- CCc1ccccc1OCNC: 0.574
- CC(C)(C)c1coc(C2CC2)n1: 0.931
- CC(C)(C)c1nc(C2CC2)co1: 0.949
- C=CCC(C)(C)c1cc(O)c[nH]1: 0.982
- C#C[C@@H]1CCC[C@]1(C)NC(C)=O: 1.101
- CC(C)[C@@H]1CCCc2conc21: 1.203
- CC(C)(C)c1ccccc1NO: 1.667
- C#C[C@@H]1C[C@H](C(C)=O)NC[C@H]1C: 1.792
- CC(C)(C)c1cc(C2CC2)on1: 2.030

C10H10O3 (±0.01 eV):

- O=C(O)c1cccc(/C=C/CO)c1: 0.000
- O=C(O)c1cccc(/C=C\CO)c1: 0.092

C12H9ClN2 (±0.03 eV):

- N#CCc1ccc(-c2ccc(Cl)cc2)[nH]1: 0.000
- C#CCc1cc(-c2ccc(Cl)cc2)[nH]n1: 1.846